**Vibrations (computed, gas phase, harmonic)**

C[C@H]1CO[C@H](N(C)C)C1, C7H15NO

Vibrational wavenumbers, cm⁻¹: 65, 112, 150, 227, 229, 246, 259, 287, 310, 382, 427, 455, 555, 599, 738, 792, 871, 907, 927, 954, 966, 1013, 1072, 1078, 1097, 1119, 1123, 1143, 1179, 1192, 1212, 1250, 1274, 1305, 1320, 1336, 1354, 1363, 1412, 1418, 1429, 1438, 1475, 1490, 1496, 1504, 1506, 1508, 1516, 1526, 1530, 2979, 2989, 2994, 3031, 3041, 3048, 3060, 3081, 3087, 3094, 3106, 3112, 3120, 3123, 3127
Zero-point energy: 137.4 kcal/mol
Entropy at 298.15 K (vibrations below 60 cm^-1 counted as 60): 399.1 J/(mol K)
Rotational constants (GHz): 3.422, 1.049, 0.964

C[C@H]1CO[C@@H](N(C)C)C1, C7H15NO

Vibrational wavenumbers, cm⁻¹: 49, 94, 160, 224, 229, 233, 265, 294, 326, 386, 418, 468, 561, 591, 686, 819, 872, 906, 917, 955, 967, 1014, 1067, 1070, 1114, 1121, 1127, 1139, 1181, 1192, 1212, 1249, 1276, 1290, 1318, 1334, 1360, 1365, 1411, 1418, 1431, 1439, 1476, 1488, 1496, 1504, 1507, 1509, 1515, 1528, 1529, 2976, 2987, 2990, 3031, 3040, 3061, 3070, 3082, 3091, 3096, 3105, 3112, 3122, 3124, 3133
Zero-point energy: 137.4 kcal/mol
Entropy at 298.15 K (vibrations below 60 cm^-1 counted as 60): 400.8 J/(mol K)
Rotational constants (GHz): 3.450, 1.010, 0.967

CP(C)[C@H]1C[C@@H]1F, C5H10FP

Vibrational wavenumbers, cm⁻¹: 58, 108, 172, 195, 201, 248, 292, 319, 374, 441, 682, 714, 731, 804, 828, 866, 899, 926, 967, 982, 1008, 1060, 1075, 1113, 1180, 1229, 1276, 1317, 1331, 1408, 1466, 1469, 1477, 1480, 1486, 3026, 3029, 3115, 3115, 3128, 3129, 3135, 3148, 3190, 3246
Zero-point energy: 87.8 kcal/mol
Entropy at 298.15 K (vibrations below 60 cm^-1 counted as 60): 385.4 J/(mol K)
Rotational constants (GHz): 3.906, 1.282, 1.079

C=C(C)[C@H]1CCC=C[C@@H]1OC(F)(F)F, C10H13F3O

Vibrational wavenumbers, cm⁻¹: 35, 49, 56, 82, 137, 146, 184, 194, 256, 288, 308, 330, 388, 449, 478, 488, 524, 540, 550, 628, 632, 680, 708, 733, 736, 832, 888, 892, 922, 936, 945, 991, 1006, 1012, 1049, 1068, 1072, 1078, 1109, 1117, 1171, 1197, 1220, 1253, 1279, 1294, 1313, 1322, 1329, 1364, 1381, 1390, 1407, 1422, 1431, 1459, 1484, 1492, 1501, 1503, 1703, 1706, 3022, 3028, 3034, 3040, 3065, 3070, 3089, 3094, 3129, 3142, 3165, 3191, 3232
Zero-point energy: 136.4 kcal/mol
Entropy at 298.15 K (vibrations below 60 cm^-1 counted as 60): 483.4 J/(mol K)
Rotational constants (GHz): 0.915, 0.565, 0.409

CC(C)(C)CO[SiH2]CCO, C7H18O2Si

Vibrational wavenumbers, cm⁻¹: 13, 39, 63, 77, 140, 163, 195, 216, 243, 256, 261, 268, 334, 343, 407, 407, 424, 489, 530, 609, 664, 734, 761, 776, 853, 902, 935, 944, 951, 957, 958, 965, 992, 1007, 1056, 1083, 1093, 1117, 1186, 1195, 1245, 1259, 1308, 1313, 1337, 1391, 1402, 1406, 1410, 1431, 1438, 1466, 1486, 1492, 1493, 1503, 1513, 1519, 1527, 1531, 2218, 2230, 2990, 2992, 3026, 3027, 3028, 3033, 3039, 3086, 3093, 3099, 3102, 3103, 3111, 3118, 3122, 3760
Zero-point energy: 153.3 kcal/mol
Entropy at 298.15 K (vibrations below 60 cm^-1 counted as 60): 482.1 J/(mol K)
Rotational constants (GHz): 1.870, 0.601, 0.517